## Calculated dissociation curves of O=C1C[C@@H]1O and COC, C···O (isolated molecules, molecules kept rigid in the shapes that they have in contact, zero with the same shapes far apart, machine-learned potential, ±0.004 eV)

distance (Å)  interaction energy (eV)
2.36          -0.124
2.56          -0.224
2.76          -0.248
2.96          -0.235
3.16          -0.207
3.46          -0.162
3.76          -0.123
4.26          -0.077
4.76          -0.050
5.76          -0.022
6.76          -0.012
8.76          -0.005